Conformers (calculated, gas phase, atoms numbered as in the SMILES, hydrogens last, ±0.004 eV)

OC#Cc1nc(NCc2cccc3nc(Br)cc(F)c23)ns1

{"conformer": "1", "shape": "N5-C6-N7-C8 -165°; C6-N7-C8-C9 70°; N7-C8-C9-C10 -106°", "energy_above_the_lowest_ev": 0.000}
{"conformer": "2", "shape": "N5-C6-N7-C8 -166°; C6-N7-C8-C9 71°; N7-C8-C9-C10 -107°", "energy_above_the_lowest_ev": 0.011}
{"conformer": "3", "shape": "N5-C6-N7-C8 -26°; C6-N7-C8-C9 -66°; N7-C8-C9-C10 107°", "energy_above_the_lowest_ev": 0.040}

O/C(=C\Cl)c1nccs1

{"conformer": "1", "shape": "H10-O1-C2-C3 0°; O1-C2-C5-N6 -180°", "energy_above_the_lowest_ev": 0.000}
{"conformer": "2", "shape": "H10-O1-C2-C3 -180°; O1-C2-C5-N6 0°; hydrogen bond O1-H···N6 2.07 Å", "energy_above_the_lowest_ev": 0.007}
{"conformer": "3", "shape": "H10-O1-C2-C3 3°; O1-C2-C5-N6 27°", "energy_above_the_lowest_ev": 0.155}
{"conformer": "4", "shape": "H10-O1-C2-C3 -150°; O1-C2-C5-N6 -165°", "energy_above_the_lowest_ev": 0.232}